## Electron affinities of radicals (calculated, gas phase, 298.15 K, ±0.018 eV)

radical: anion; electron affinity (eV)
[O]C(O)CC1CCC1: [O-]C(O)CC1CCC1; 2.427
[O]C(O)CC1CO1: [O-]C(O)CC1CO1; 2.639
[O]C(O)CS: [O-]C(O)CS; 2.850
OC(O)C[S]: OC(O)C[S-]; 2.746